**Electron affinities of radicals, computed (gas phase, 298.15 K, from a machine-learned potential, ±2 kJ/mol)**

{"radical": "CC(C)c1nccc(C[NH])n1", "anion": "CC(C)c1nccc(C[NH-])n1", "electron_affinity_kj_per_mol": 124.7}